# Calculated bonds broken and formed (gas phase, 298.15 K, bond dissociation enthalpies in kcal/mol, from a machine-learned potential, ±0.5 kcal/mol)

CCC=CCOC + methane, C -> COCC=CC(C)C + hydrogen, [H][H]
Broken: C-H in CCC=CCOC 85.0, C-H in methane, C 104.7
Formed: C-C in COCC=CC(C)C 74.6, H-H in hydrogen, [H][H] 104.1
ΔH = 189.7 - 178.7 = 11.0 kcal/mol